Reaction energies (computed, gas phase, 298.15 K, machine-learned potential, ±4 kJ/mol):

reaction: type | heat of reaction (kJ/mol) | ΔG (kJ/mol)
C#Cc1ccc(C(=O)c2nc(S(C)(=O)=O)ccc2Br)cc1 + C#N = C#Cc1ccc(C(O)(C#N)c2nc(S(C)(=O)=O)ccc2Br)cc1: addition of hydrogen cyanide to the carbonyl group | -37.9 | 11.7
CCCC(O)C(O)C1CO1 + O = CCCC(O)C(O)C(O)CO: opening of the epoxide with water | -100.7 | -51.2